# Calculated electron affinities of radicals (gas phase, 298.15 K, ±0.5 kcal/mol)

radical: anion | electron affinity (kcal/mol)
- [O]C(=O)CCC(F)F: O=C([O-])CCC(F)F | 87.1
- O=C(O)[CH]CC(F)F: O=C(O)[CH-]CC(F)F | 49.8
- CC([O])C[N+](=O)[O-]: CC([O-])C[N+](=O)[O-] | 63.0
- C=CC1CCN([O])CC1: C=CC1CCN([O-])CC1 | 15.1
- C[N]c1cnncc1O: C[N-]c1cnncc1O | 58.3
- CNc1cnncc1[O]: CNc1cnncc1[O-] | 62.1
- CCN[CH]S(C)(=O)=O: CCN[CH-]S(C)(=O)=O | 32.2
- [CH2]S(=O)(=O)CNCC: [CH2-]S(=O)(=O)CNCC | 54.7
- CCO[CH]C(=O)O: CCO[CH-]C(=O)O | 32.4
- COC(=O)[CH]C1CO1: COC(=O)[CH-]C1CO1 | 45.8
- [O]c1nn[nH]n1: [O-]c1nn[nH]n1 | 68.2
- OC1=N[N]N=N1: Oc1nn[n-]n1 | 86.7
- COC[N]C(=O)CN: COC[N-]C(=O)CN | 69.3
- COCNC(=O)[CH]N: COCNC(=O)[CH-]N | 30.0